Calculated conformers of N#CC/C=N\OC(=O)CBr (gas phase, atoms numbered as in the SMILES, hydrogens last, from a machine-learned potential, ±0.004 eV)

conformer	shape	ΔE (eV)
1	C2-C3-C4-N5 178°; C4-N5-O6-C7 -173°; N5-O6-C7-O8 -173°; O6-C7-C9-Br10 74°	0.000
2	C2-C3-C4-N5 -174°; C4-N5-O6-C7 169°; N5-O6-C7-O8 -1°; O6-C7-C9-Br10 62°	0.014
3	C2-C3-C4-N5 70°; C4-N5-O6-C7 175°; N5-O6-C7-O8 0°; O6-C7-C9-Br10 69°	0.039